Calculated geometry and vibrations (isolated molecules, Å, at the energy minimum):

OCc1ccc(Cl)[nH]1, C5H6ClNO:

Harmonic vibrations (cm^-1): 60, 121, 194, 254, 340, 357, 439, 485, 496, 623, 646, 738, 783, 848, 956, 977, 1001, 1044, 1063, 1160, 1200, 1265, 1286, 1354, 1421, 1440, 1468, 1509, 1514, 1624, 3043, 3096, 3249, 3275, 3669, 3828
Zero-point energy: 2.903 eV
Entropy at 298.15 K (vibrations below 60 cm^-1 counted as 60): 367.0 J/(mol K)
Rotational constants (GHz): 3.946, 0.968, 0.805

14
OCc1ccc(Cl)[nH]1 C5H6ClNO
C 1.763 0.385 -0.083
H -0.601 1.934 -1.061
C -1.938 0.217 -0.532
H -2.929 0.533 -0.805
H 1.789 0.706 1.834
H 2.318 -0.294 -0.728
O 2.266 0.136 1.226
Cl -2.590 -2.311 0.468
C -1.607 -0.989 0.023
C -0.719 0.943 -0.657
N -0.258 -1.037 0.223
H 0.232 -1.780 0.687
C 0.299 0.151 -0.184
H 1.976 1.405 -0.409

C#C[C@@H]1CC[C@@H]1CC, C8H12:

Harmonic vibrations (cm^-1): 82, 117, 150, 197, 211, 254, 367, 404, 486, 574, 634, 642, 646, 753, 798, 818, 907, 937, 948, 982, 1013, 1028, 1077, 1120, 1140, 1176, 1214, 1243, 1257, 1270, 1272, 1313, 1338, 1355, 1408, 1415, 1485, 1492, 1504, 1508, 1512, 2164, 3031, 3033, 3041, 3063, 3073, 3074, 3088, 3107, 3115, 3122, 3142, 3464
Zero-point energy: 4.808 eV
Entropy at 298.15 K (vibrations below 60 cm^-1 counted as 60): 377.2 J/(mol K)
Rotational constants (GHz): 2.419, 1.955, 1.293

20
C#C[C@@H]1CC[C@@H]1CC C8H12
H 2.031 -1.851 0.464
H 1.193 0.327 1.314
H -1.461 -0.870 0.433
H -0.710 -1.135 1.997
H -2.316 0.306 -2.968
C -1.468 0.865 1.707
C 1.297 -1.299 -0.118
C -0.510 0.542 -1.615
C 0.539 -0.151 0.580
H 2.771 0.146 -0.858
H -0.838 1.342 2.460
H 0.596 -1.999 -0.573
C -0.819 -0.410 1.186
C -1.472 0.410 -2.333
C 0.651 0.672 -0.748
H -2.437 0.664 2.160
C 1.813 -0.279 -1.154
H 1.852 -0.582 -2.196
H -1.620 1.577 0.896
H 0.908 1.723 -0.635

C#C[C@@H]1CC[C@H]1CC, C8H12:

Harmonic vibrations (cm^-1): 84, 94, 154, 189, 217, 253, 380, 396, 490, 515, 596, 641, 642, 756, 802, 812, 926, 947, 961, 976, 1023, 1055, 1080, 1132, 1147, 1171, 1223, 1242, 1254, 1264, 1270, 1311, 1334, 1366, 1409, 1420, 1489, 1493, 1507, 1509, 1512, 2166, 3019, 3037, 3041, 3050, 3058, 3065, 3076, 3111, 3118, 3123, 3140, 3463
Zero-point energy: 4.805 eV
Entropy at 298.15 K (vibrations below 60 cm^-1 counted as 60): 379.9 J/(mol K)
Rotational constants (GHz): 2.296, 1.929, 1.125

20
C#C[C@@H]1CC[C@H]1CC C8H12
H -2.331 -0.398 -0.089
C -2.150 -0.251 0.976
C 0.051 -1.184 -1.638
H 2.320 0.839 1.357
C 0.312 0.123 0.589
H -0.154 0.885 -1.391
C 0.405 0.051 -0.962
H -0.799 0.816 2.276
H -0.472 -3.142 -2.657
C -0.225 -2.228 -2.178
C 1.587 0.993 0.569
C -0.957 0.666 1.205
H 2.312 1.102 -1.582
H 1.329 2.052 0.523
H -1.972 -1.233 1.415
H -3.057 0.157 1.420
H 2.515 -0.467 -0.774
H 0.543 -0.865 0.995
C 1.902 0.431 -0.832
H -1.159 1.653 0.779

CC[C@@H]1CC[C@@H](OC)C1, C8H16O:

Harmonic vibrations (cm^-1): 18, 97, 112, 146, 184, 217, 243, 305, 342, 400, 437, 494, 557, 691, 777, 821, 826, 882, 918, 954, 971, 985, 1005, 1043, 1065, 1114, 1126, 1148, 1163, 1188, 1192, 1233, 1240, 1248, 1288, 1298, 1322, 1328, 1339, 1357, 1373, 1397, 1410, 1416, 1477, 1479, 1483, 1494, 1501, 1507, 1510, 1514, 1518, 2993, 3002, 3010, 3017, 3025, 3036, 3036, 3048, 3057, 3059, 3096, 3109, 3110, 3112, 3116, 3136
Zero-point energy: 6.268 eV
Entropy at 298.15 K (vibrations below 60 cm^-1 counted as 60): 409.3 J/(mol K)
Rotational constants (GHz): 3.821, 0.822, 0.769

25
CC[C@@H]1CC[C@@H](OC)C1 C8H16O
H -1.027 -0.385 3.506
H -1.083 1.464 -0.933
H 1.364 -1.780 -2.667
C -1.069 -0.875 0.816
C 0.545 0.085 -0.715
H 1.609 1.234 -2.177
H -1.753 1.236 3.501
H 0.183 0.424 -2.793
H -0.512 -1.370 1.612
C -1.001 0.652 1.058
O -0.186 0.977 2.176
H 0.225 2.131 0.055
C 1.047 0.298 -2.133
C -0.385 -1.117 -0.538
C -0.813 0.683 3.400
H 0.130 -2.075 -0.577
H 2.287 -0.643 -3.645
H -1.994 1.086 1.221
C -0.324 1.222 -0.183
C 1.919 -0.842 -2.639
H 2.782 -0.986 -1.989
H 1.403 -0.036 -0.045
H -0.134 0.985 4.192
H -1.124 -1.108 -1.345
H -2.088 -1.260 0.841

CC[C@@H]1CC[C@H](OC)C1, C8H16O:

Harmonic vibrations (cm^-1): 18, 88, 127, 160, 199, 214, 247, 305, 383, 397, 434, 479, 542, 675, 783, 819, 834, 881, 940, 950, 965, 986, 1006, 1049, 1058, 1096, 1136, 1146, 1168, 1184, 1190, 1228, 1242, 1251, 1286, 1300, 1317, 1332, 1349, 1352, 1375, 1396, 1406, 1416, 1477, 1481, 1484, 1493, 1500, 1505, 1508, 1514, 1518, 2992, 2997, 3003, 3020, 3034, 3037, 3040, 3047, 3051, 3060, 3098, 3102, 3107, 3115, 3122, 3136
Zero-point energy: 6.271 eV
Entropy at 298.15 K (vibrations below 60 cm^-1 counted as 60): 408.0 J/(mol K)
Rotational constants (GHz): 2.683, 0.985, 0.803

25
CC[C@@H]1CC[C@H](OC)C1 C8H16O
C 0.346 -0.449 -0.972
C -0.744 -1.169 -1.748
H -0.297 -1.991 -2.312
H 1.262 1.720 1.257
H -0.821 0.209 -3.415
H 0.472 -1.955 0.565
C 1.874 -0.341 0.855
O 0.198 0.379 2.381
C -0.172 0.657 -0.035
H 2.270 -0.756 1.780
H 1.043 0.000 -1.689
H -0.092 2.322 3.025
H -2.010 0.545 -2.161
C -1.503 -0.254 -2.701
H 1.826 -2.017 -0.568
H 2.699 0.111 0.301
C 0.819 0.724 1.151
C 1.153 -1.346 -0.035
C -0.651 1.396 2.855
H -1.439 -1.621 -1.035
H -1.072 1.053 3.795
H -1.467 1.608 2.157
H -0.289 1.614 -0.542
H -1.150 0.368 0.356
H -2.255 -0.804 -3.265